Bond strengths of CC#CO (calculated, isolated molecules, 298.15 K, ±0.4 kcal/mol)

bond: radicals formed | bond dissociation enthalpy (kcal/mol)
- O-H: CC#C[O] + hydrogen atom ([H]) | 71.4
- C-H: [CH2]C#CO + hydrogen atom ([H]) | 90.8
- C-C: methyl radical ([CH3]) + [C]#CO | 118.5
- C-O: [C]#CC + hydroxyl radical ([OH]) | 120.5